Bond dissociation enthalpy by substituent, computed (gas phase, 298.15 K, ±0.5 kcal/mol)

substituent,molecule,product,bond dissociation enthalpy (kcal/mol)
cyanomethyl,N#CCCc1cccc(Cl)c1,[CH2]CC#N + Clc1c[c]ccc1,103.9
chloromethyl,ClCCc1cccc(Cl)c1,[CH2]CCl + Clc1c[c]ccc1,102.7
H,Cc1cccc(Cl)c1,[CH3] + Clc1c[c]ccc1,103.5
aminomethyl,NCCc1cccc(Cl)c1,[CH2]CN + Clc1c[c]ccc1,104.2
isopropenyl,C=C(C)Cc1cccc(Cl)c1,[CH2]C(=C)C + Clc1c[c]ccc1,90.5
fluoromethyl,FCCc1cccc(Cl)c1,[CH2]CF + Clc1c[c]ccc1,103.7
allyl,C=CCCc1cccc(Cl)c1,[CH2]CC=C + Clc1c[c]ccc1,103.4
4-chlorophenyl,Clc1ccc(Cc2cccc(Cl)c2)cc1,[CH2]c1ccc(Cl)cc1 + Clc1c[c]ccc1,90.5
2-oxopropyl,CC(=O)CCc1cccc(Cl)c1,[CH2]CC(C)=O + Clc1c[c]ccc1,103.6